## Geometry (computed, gas phase, Å, at the energy minimum)

27
C7H15F3OSi
C 0.54 -0.54 0.19
H 0.32 -1.61 0.27
C 0.68 2.06 1.80
H 1.03 -1.69 3.19
C -0.64 -0.49 -4.50
F -0.99 -1.78 -4.57
C 0.03 -0.62 -2.26
H -1.78 0.47 3.31
H 1.72 2.19 1.51
C -1.58 0.07 2.31
H 0.54 2.53 2.77
H -1.34 -0.01 -0.75
H -1.89 -0.98 2.31
H 2.34 -0.54 2.90
Si 0.22 0.24 1.87
H 0.06 2.60 1.08
H -0.05 1.13 -1.05
H 1.13 -0.21 4.14
F 0.62 -0.41 -4.96
F -1.42 0.19 -5.32
H 1.08 -0.52 -2.52
O -0.77 0.02 -3.28
C -0.27 0.07 -0.95
H 1.61 -0.46 -0.03
C 1.28 -0.63 3.14
H -0.23 -1.68 -2.21
H -2.22 0.61 1.61

Structure: C[Si](C)(C)CCCOC(F)(F)F

29
C7H18O2SSi
O 0.58 3.45 1.38
H 0.57 2.24 -1.14
H -0.70 -0.59 -1.52
H 1.72 -1.37 1.95
H -1.04 -3.60 1.45
H 1.56 -3.23 -1.91
C -0.82 4.70 -0.42
H 2.06 -3.06 1.61
C 1.87 -2.09 1.15
C 0.14 -0.51 -0.82
H -1.67 4.55 -1.07
C -1.14 -2.61 1.00
H 0.72 0.74 0.85
H -0.18 -3.53 -1.99
H -2.03 -2.63 0.37
H -1.18 1.92 -1.23
Si 0.39 -2.18 0.01
H -1.00 0.44 0.77
C 0.68 -3.47 -1.31
S -0.61 3.27 0.60
H 2.77 -1.81 0.60
H 0.83 -4.45 -0.87
H 1.02 -0.29 -1.43
O -1.86 3.01 1.26
C -0.12 0.64 0.16
H -1.00 5.52 0.27
H 0.09 4.87 -0.98
H -1.31 -1.90 1.80
C -0.32 1.96 -0.57

Structure: C[Si](C)(C)CCCS(C)(=O)=O